Interaction energies, computed (isolated molecules, molecules kept rigid in the shapes that they have in contact, zero with the same shapes far apart, from a machine-learned potential, ±0.4 kJ/mol):

C[Si](C)(C)C=O and dimethyl ether, COC, Si···O

distance (Å)  energy (kJ/mol)
2.87          -13
3.07          -23
3.27          -25
3.47          -24
3.67          -21
3.97          -16
4.27          -12
4.77          -7
5.27          -5
6.27          -2
7.27          -1
9.27          0

O=[N+]([O-])C=S and fluoromethane, CF, C···F

distance (Å)  energy (kJ/mol)
2.47          -7
2.67          -17
2.87          -19
3.07          -18
3.27          -16
3.57          -12
3.87          -9
4.37          -6
4.87          -4
5.87          -2
6.87          -1
8.87          0

pyridinium, c1cc[nH+]cc1 and fluorine, FF, N···F

distance (Å)  energy (kJ/mol)
2.67          -2
2.87          -9
3.07          -10
3.27          -9
3.47          -8
3.77          -6
4.07          -4
4.57          -3
5.07          -2
6.07          -1
7.07          0
9.07          0